Bonds broken and formed, computed (gas phase, 298.15 K, bond dissociation enthalpies in kJ/mol, ±2 kJ/mol)

C=Cc1ccc(Cl)cc1 + BrBr → Br + C=C(Br)c1ccc(Cl)cc1; broken H-C in C=Cc1ccc(Cl)cc1 431.4, Br-Br in BrBr 192.5; formed H-Br in Br 364.7, C-Br in C=C(Br)c1ccc(Cl)cc1 298.6; ΔH 623.9 - 663.3 = -39.4 kJ/mol

C=Cc1ccc(F)cc1 + ClCl → C=C(Cl)c1ccc(F)cc1 + Cl; broken C-H in C=Cc1ccc(F)cc1 434.0, Cl-Cl in ClCl 242.0; formed C-Cl in C=C(Cl)c1ccc(F)cc1 364.7, H-Cl in Cl 431.1; ΔH 676.0 - 795.8 = -119.8 kJ/mol